Bond lengths and angles, calculated (gas phase, atoms numbered as in the SMILES, hydrogens last)

**CC(C)(C)c1cnc(CS[C@H]2CCC[C@H]3CCCC[C@H]3N2)s1**

{"bond": "C1-C2", "length_angstrom": 1.527}
{"bond": "C2-C3", "length_angstrom": 1.531}
{"bond": "C2-C4", "length_angstrom": 1.532}
{"bond": "C2-C5", "length_angstrom": 1.508}
{"bond": "C5:C6", "length_angstrom": 1.364}
{"bond": "C6:N7", "length_angstrom": 1.376}
{"bond": "N7:C8", "length_angstrom": 1.302}
{"bond": "C8-C9", "length_angstrom": 1.489}
{"bond": "C9-S10", "length_angstrom": 1.817}
{"bond": "S10-C11", "length_angstrom": 1.812}
{"bond": "C11-C12", "length_angstrom": 1.525}
{"bond": "C12-C13", "length_angstrom": 1.530}
{"bond": "C13-C14", "length_angstrom": 1.528}
{"bond": "C14-C15", "length_angstrom": 1.534}
{"bond": "C15-C16", "length_angstrom": 1.529}
{"bond": "C16-C17", "length_angstrom": 1.522}
{"bond": "C17-C18", "length_angstrom": 1.523}
{"bond": "C18-C19", "length_angstrom": 1.524}
{"bond": "C19-C20", "length_angstrom": 1.528}
{"bond": "C20-N21", "length_angstrom": 1.473}
{"bond": "C8:S22", "length_angstrom": 1.728}
{"bond": "S22:C5", "length_angstrom": 1.729}
{"bond": "N21-C11", "length_angstrom": 1.456}
{"bond": "C20-C15", "length_angstrom": 1.532}

{"angle": "C1-C2-C3", "value_degrees": 109.2}
{"angle": "C1-C2-C4", "value_degrees": 109.2}
{"angle": "C1-C2-C5", "value_degrees": 109.7}
{"angle": "C3-C2-C4", "value_degrees": 109.4}
{"angle": "C3-C2-C5", "value_degrees": 109.9}
{"angle": "C4-C2-C5", "value_degrees": 109.5}
{"angle": "C2-C5-C6", "value_degrees": 129.6}
{"angle": "C2-C5-S22", "value_degrees": 122.0}
{"angle": "C6-C5-S22", "value_degrees": 108.4}
{"angle": "C5-C6-N7", "value_degrees": 116.6}
{"angle": "C6-N7-C8", "value_degrees": 110.6}
{"angle": "N7-C8-C9", "value_degrees": 122.8}
{"angle": "N7-C8-S22", "value_degrees": 114.5}
{"angle": "C9-C8-S22", "value_degrees": 122.7}

**CC(C)(C)c1cnc(CS[C@H]2CCC[C@H]3CCCC[C@@H]3N2)s1**

{"bond": "C1-C2", "length_angstrom": 1.531}
{"bond": "C2-C3", "length_angstrom": 1.533}
{"bond": "C2-C4", "length_angstrom": 1.527}
{"bond": "C2-C5", "length_angstrom": 1.508}
{"bond": "C5:C6", "length_angstrom": 1.364}
{"bond": "C6:N7", "length_angstrom": 1.377}
{"bond": "N7:C8", "length_angstrom": 1.302}
{"bond": "C8-C9", "length_angstrom": 1.492}
{"bond": "C9-S10", "length_angstrom": 1.813}
{"bond": "S10-C11", "length_angstrom": 1.860}
{"bond": "C11-C12", "length_angstrom": 1.533}
{"bond": "C12-C13", "length_angstrom": 1.529}
{"bond": "C13-C14", "length_angstrom": 1.529}
{"bond": "C14-C15", "length_angstrom": 1.525}
{"bond": "C15-C16", "length_angstrom": 1.544}
{"bond": "C16-C17", "length_angstrom": 1.524}
{"bond": "C17-C18", "length_angstrom": 1.534}
{"bond": "C18-C19", "length_angstrom": 1.538}
{"bond": "C19-C20", "length_angstrom": 1.520}
{"bond": "C20-N21", "length_angstrom": 1.460}
{"bond": "C8:S22", "length_angstrom": 1.729}
{"bond": "S22:C5", "length_angstrom": 1.729}
{"bond": "N21-C11", "length_angstrom": 1.430}
{"bond": "C20-C15", "length_angstrom": 1.537}

{"angle": "C1-C2-C3", "value_degrees": 109.5}
{"angle": "C1-C2-C4", "value_degrees": 109.2}
{"angle": "C1-C2-C5", "value_degrees": 109.9}
{"angle": "C3-C2-C4", "value_degrees": 109.1}
{"angle": "C3-C2-C5", "value_degrees": 109.5}
{"angle": "C4-C2-C5", "value_degrees": 109.6}
{"angle": "C2-C5-C6", "value_degrees": 129.6}
{"angle": "C2-C5-S22", "value_degrees": 122.1}
{"angle": "C6-C5-S22", "value_degrees": 108.3}
{"angle": "C5-C6-N7", "value_degrees": 116.7}
{"angle": "C6-N7-C8", "value_degrees": 110.7}
{"angle": "N7-C8-C9", "value_degrees": 123.5}
{"angle": "N7-C8-S22", "value_degrees": 114.3}
{"angle": "C9-C8-S22", "value_degrees": 122.2}

**CC(C)(C)c1cnc(CS[C@H]2CCC[C@@H]3CCCC[C@H]3N2)s1**

{"bond": "C1-C2", "length_angstrom": 1.532}
{"bond": "C2-C3", "length_angstrom": 1.527}
{"bond": "C2-C4", "length_angstrom": 1.531}
{"bond": "C2-C5", "length_angstrom": 1.508}
{"bond": "C5:C6", "length_angstrom": 1.366}
{"bond": "C6:N7", "length_angstrom": 1.373}
{"bond": "N7:C8", "length_angstrom": 1.299}
{"bond": "C8-C9", "length_angstrom": 1.494}
{"bond": "C9-S10", "length_angstrom": 1.815}
{"bond": "S10-C11", "length_angstrom": 1.812}
{"bond": "C11-C12", "length_angstrom": 1.523}
{"bond": "C12-C13", "length_angstrom": 1.531}
{"bond": "C13-C14", "length_angstrom": 1.530}
{"bond": "C14-C15", "length_angstrom": 1.536}
{"bond": "C15-C16", "length_angstrom": 1.528}
{"bond": "C16-C17", "length_angstrom": 1.526}
{"bond": "C17-C18", "length_angstrom": 1.525}
{"bond": "C18-C19", "length_angstrom": 1.525}
{"bond": "C19-C20", "length_angstrom": 1.523}
{"bond": "C20-N21", "length_angstrom": 1.463}
{"bond": "C8:S22", "length_angstrom": 1.727}
{"bond": "S22:C5", "length_angstrom": 1.725}
{"bond": "N21-C11", "length_angstrom": 1.457}
{"bond": "C20-C15", "length_angstrom": 1.528}

{"angle": "C1-C2-C3", "value_degrees": 109.1}
{"angle": "C1-C2-C4", "value_degrees": 109.3}
{"angle": "C1-C2-C5", "value_degrees": 109.6}
{"angle": "C3-C2-C4", "value_degrees": 109.1}
{"angle": "C3-C2-C5", "value_degrees": 109.7}
{"angle": "C4-C2-C5", "value_degrees": 110.0}
{"angle": "C2-C5-C6", "value_degrees": 129.7}
{"angle": "C2-C5-S22", "value_degrees": 122.2}
{"angle": "C6-C5-S22", "value_degrees": 108.0}
{"angle": "C5-C6-N7", "value_degrees": 116.9}
{"angle": "C6-N7-C8", "value_degrees": 110.4}
{"angle": "N7-C8-C9", "value_degrees": 124.7}
{"angle": "N7-C8-S22", "value_degrees": 114.5}
{"angle": "C9-C8-S22", "value_degrees": 120.7}

**CC(C)(C)c1cnc(CS[C@H]2CCC[C@@H]3CCCC[C@@H]3N2)s1**

{"bond": "C1-C2", "length_angstrom": 1.527}
{"bond": "C2-C3", "length_angstrom": 1.532}
{"bond": "C2-C4", "length_angstrom": 1.532}
{"bond": "C2-C5", "length_angstrom": 1.508}
{"bond": "C5:C6", "length_angstrom": 1.364}
{"bond": "C6:N7", "length_angstrom": 1.377}
{"bond": "N7:C8", "length_angstrom": 1.302}
{"bond": "C8-C9", "length_angstrom": 1.493}
{"bond": "C9-S10", "length_angstrom": 1.815}
{"bond": "S10-C11", "length_angstrom": 1.856}
{"bond": "C11-C12", "length_angstrom": 1.547}
{"bond": "C12-C13", "length_angstrom": 1.525}
{"bond": "C13-C14", "length_angstrom": 1.539}
{"bond": "C14-C15", "length_angstrom": 1.530}
{"bond": "C15-C16", "length_angstrom": 1.534}
{"bond": "C16-C17", "length_angstrom": 1.526}
{"bond": "C17-C18", "length_angstrom": 1.525}
{"bond": "C18-C19", "length_angstrom": 1.523}
{"bond": "C19-C20", "length_angstrom": 1.525}
{"bond": "C20-N21", "length_angstrom": 1.458}
{"bond": "C8:S22", "length_angstrom": 1.728}
{"bond": "S22:C5", "length_angstrom": 1.728}
{"bond": "N21-C11", "length_angstrom": 1.433}
{"bond": "C20-C15", "length_angstrom": 1.529}

{"angle": "C1-C2-C3", "value_degrees": 109.2}
{"angle": "C1-C2-C4", "value_degrees": 109.3}
{"angle": "C1-C2-C5", "value_degrees": 109.6}
{"angle": "C3-C2-C4", "value_degrees": 109.3}
{"angle": "C3-C2-C5", "value_degrees": 110.0}
{"angle": "C4-C2-C5", "value_degrees": 109.5}
{"angle": "C2-C5-C6", "value_degrees": 129.7}
{"angle": "C2-C5-S22", "value_degrees": 122.0}
{"angle": "C6-C5-S22", "value_degrees": 108.3}
{"angle": "C5-C6-N7", "value_degrees": 116.7}
{"angle": "C6-N7-C8", "value_degrees": 110.6}
{"angle": "N7-C8-C9", "value_degrees": 123.9}
{"angle": "N7-C8-S22", "value_degrees": 114.3}
{"angle": "C9-C8-S22", "value_degrees": 121.7}

**CC(C)(C)c1cnc(Cl)o1**

{"bond": "C1-C2", "length_angstrom": 1.532}
{"bond": "C2-C3", "length_angstrom": 1.532}
{"bond": "C2-C4", "length_angstrom": 1.526}
{"bond": "C2-C5", "length_angstrom": 1.492}
{"bond": "C5:C6", "length_angstrom": 1.352}
{"bond": "C6:N7", "length_angstrom": 1.397}
{"bond": "N7:C8", "length_angstrom": 1.283}
{"bond": "C8-Cl9", "length_angstrom": 1.692}
{"bond": "C8:O10", "length_angstrom": 1.346}
{"bond": "O10:C5", "length_angstrom": 1.381}

{"angle": "C1-C2-C3", "value_degrees": 109.6}
{"angle": "C1-C2-C4", "value_degrees": 109.8}
{"angle": "C1-C2-C5", "value_degrees": 109.5}
{"angle": "C3-C2-C4", "value_degrees": 109.9}
{"angle": "C3-C2-C5", "value_degrees": 109.5}
{"angle": "C4-C2-C5", "value_degrees": 108.5}
{"angle": "C2-C5-C6", "value_degrees": 135.8}
{"angle": "C2-C5-O10", "value_degrees": 117.3}
{"angle": "C6-C5-O10", "value_degrees": 106.9}
{"angle": "C5-C6-N7", "value_degrees": 110.0}
{"angle": "C6-N7-C8", "value_degrees": 103.0}
{"angle": "N7-C8-Cl9", "value_degrees": 127.5}
{"angle": "N7-C8-O10", "value_degrees": 116.1}
{"angle": "Cl9-C8-O10", "value_degrees": 116.4}

**CC(C)(C)c1cnc(N)[nH]1**

{"bond": "C1-C2", "length_angstrom": 1.526}
{"bond": "C2-C3", "length_angstrom": 1.532}
{"bond": "C2-C4", "length_angstrom": 1.532}
{"bond": "C2-C5", "length_angstrom": 1.499}
{"bond": "C5:C6", "length_angstrom": 1.364}
{"bond": "C6:N7", "length_angstrom": 1.388}
{"bond": "N7:C8", "length_angstrom": 1.304}
{"bond": "C8-N9", "length_angstrom": 1.394}
{"bond": "C8:N10", "length_angstrom": 1.360}
{"bond": "N10:C5", "length_angstrom": 1.391}

{"angle": "C1-C2-C3", "value_degrees": 109.2}
{"angle": "C1-C2-C4", "value_degrees": 109.2}
{"angle": "C1-C2-C5", "value_degrees": 109.1}
{"angle": "C3-C2-C4", "value_degrees": 109.3}
{"angle": "C3-C2-C5", "value_degrees": 110.2}
{"angle": "C4-C2-C5", "value_degrees": 109.9}
{"angle": "C2-C5-C6", "value_degrees": 133.3}
{"angle": "C2-C5-N10", "value_degrees": 122.4}
{"angle": "C6-C5-N10", "value_degrees": 104.3}
{"angle": "C5-C6-N7", "value_degrees": 111.4}
{"angle": "C6-N7-C8", "value_degrees": 104.7}
{"angle": "N7-C8-N9", "value_degrees": 126.3}
{"angle": "N7-C8-N10", "value_degrees": 112.3}
{"angle": "N9-C8-N10", "value_degrees": 121.3}